**Computed tautomers (isolated molecules, 298.15 K, ±0.03 eV)**

tautomer A: tautomer B; ΔH (A to B) (eV); ΔG (A to B) (eV)
NCCC(=S)OCc1ccc(N)cc1: NCC=C(S)OCc1ccc(N)cc1; 0.632; 0.591